# Vibrations of CC(C)(CC[C@H]1CCCO[C@H]2CCN[C@H]12)n1ncnn1, C14H25N5O, computed (isolated molecules, harmonic)

Harmonic vibrations (cm^-1): 11, 27, 40, 48, 67, 79, 125, 136, 156, 183, 191, 209, 234, 242, 256, 286, 292, 342, 350, 360, 367, 381, 406, 482, 488, 528, 533, 581, 598, 618, 655, 717, 732, 757, 787, 822, 849, 863, 897, 898, 904, 916, 954, 962, 970, 973, 1010, 1022, 1029, 1038, 1042, 1054, 1066, 1082, 1092, 1112, 1116, 1127, 1160, 1161, 1167, 1175, 1191, 1194, 1203, 1215, 1239, 1250, 1253, 1260, 1266, 1277, 1292, 1309, 1309, 1312, 1322, 1331, 1341, 1355, 1364, 1369, 1377, 1388, 1394, 1405, 1409, 1410, 1416, 1425, 1432, 1461, 1476, 1487, 1488, 1491, 1496, 1498, 1499, 1501, 1504, 1517, 1521, 1535, 2907, 2995, 2996, 3006, 3022, 3026, 3028, 3038, 3041, 3046, 3056, 3068, 3069, 3076, 3080, 3090, 3091, 3096, 3126, 3129, 3135, 3141, 3156, 3294, 3546
Zero-point energy: 1045.3 kJ/mol
Entropy at 298.15 K (vibrations below 60 cm^-1 counted as 60): 592.7 J/(mol K)
Rotational constants (GHz): 0.585, 0.192, 0.158